Computed isomers (isolated molecules, 298.15 K, from a machine-learned potential, ±0.9 kJ/mol)

C7H15N3O2

{"isomer": "NN[C@@H]1[C@H](O)CCC[C@@H]1C(N)=O", "enthalpy_above_the_lowest_of_these_kj_per_mol": 9.1}
{"isomer": "NN[C@@H]1[C@@H](C(N)=O)CCC[C@@H]1O", "enthalpy_above_the_lowest_of_these_kj_per_mol": 0.0}
{"isomer": "NN[C@@H]1[C@@H](O)CCC[C@H]1C(N)=O", "enthalpy_above_the_lowest_of_these_kj_per_mol": 1.4}
{"isomer": "NN[C@H]1[C@@H](C(N)=O)CCC[C@@H]1O", "enthalpy_above_the_lowest_of_these_kj_per_mol": 7.5}

C5H9BN2O4

{"isomer": "CC(=O)N[C@@H]1NC(=O)[C@H]1B(O)O", "enthalpy_above_the_lowest_of_these_kj_per_mol": 3.4}
{"isomer": "CC(=O)N[C@@H]1NC(=O)[C@@H]1B(O)O", "enthalpy_above_the_lowest_of_these_kj_per_mol": 0.0}

C9H17NO2

{"isomer": "CN(C)[C@H]1CC[C@@H](C(=O)O)CC1", "enthalpy_above_the_lowest_of_these_kj_per_mol": 1.6}
{"isomer": "CN(C)[C@H]1CC[C@H](C(=O)O)CC1", "enthalpy_above_the_lowest_of_these_kj_per_mol": 0.0}